Computed reaction enthalpies from bond strengths (isolated molecules, 298.15 K, bond dissociation enthalpies in kJ/mol, ±3 kJ/mol)

CC(=O)Nc1cccc(C(N)=O)c1C(=O)NC1CCC1C(=O)O + methane (C) → ethane (CC) + NC(=O)c1cccc(NC=O)c1C(=O)NC1CCC1C(=O)O: ΔH 50.7 kJ/mol
  broken: C-C in CC(=O)Nc1cccc(C(N)=O)c1C(=O)NC1CCC1C(=O)O 371.5, C-H in methane (C) 438.0
  formed: C-C in ethane (CC) 376.5, C-H in NC(=O)c1cccc(NC=O)c1C(=O)NC1CCC1C(=O)O 382.3

CC(=O)Nc1cccc(CNC2CCCc3nnccc3C2)c1 + chlorine (ClCl) → hydrogen chloride (Cl) + CC(=O)Nc1cccc(CNC2CCC(Cl)c3nnccc3C2)c1: ΔH -114.5 kJ/mol
  broken: H-C in CC(=O)Nc1cccc(CNC2CCCc3nnccc3C2)c1 387.0, Cl-Cl in chlorine (ClCl) 242.0
  formed: H-Cl in hydrogen chloride (Cl) 431.1, C-Cl in CC(=O)Nc1cccc(CNC2CCC(Cl)c3nnccc3C2)c1 312.4